## Proton affinities (computed, gas phase, 298.15 K, from a machine-learned potential, ±0.5 kcal/mol)

### C=CCCC=NC

ion formed     atom  proton affinity (kcal/mol)
C=CCCC=[NH+]C  N     226.0

### CSCC=CCNC(C)=O

ion formed          atom  proton affinity (kcal/mol)
CSCC=CCNC(C)=[OH+]  O     217.6
C[SH+]CC=CCNC(C)=O  S     210.1